Bonds broken and formed (computed, gas phase, 298.15 K, bond dissociation enthalpies in kJ/mol, from a machine-learned potential, ±3 kJ/mol):

CC(=O)Nc1cc2ccc(C(N)=O)cc2o1 + hydrogen fluoride (F) -> NC(=O)c1ccc2cc(F)oc2c1 + acetamide (CC(N)=O)
Broken: C-N in CC(=O)Nc1cc2ccc(C(N)=O)cc2o1 499, F-H in hydrogen fluoride (F) 570
Formed: C-F in NC(=O)c1ccc2cc(F)oc2c1 550, N-H in acetamide (CC(N)=O) 467
ΔH = 1069 - 1017 = 52 kJ/mol

CC(=O)Nc1cc2ccc(C)cc2o1 + water (O) -> CC(=O)NO + Cc1ccc2ccoc2c1
Broken: N-C in CC(=O)Nc1cc2ccc(C)cc2o1 495, O-H in water (O) 496
Formed: N-O in CC(=O)NO 294, C-H in Cc1ccc2ccoc2c1 500
ΔH = 991 - 794 = 197 kJ/mol